Reaction enthalpies from bond strengths (calculated, isolated molecules, 298.15 K, bond dissociation enthalpies in kJ/mol, ±2 kJ/mol)

CC#Cc1ccc(N(C)C)cc1 + N -> CC#Cc1ccc(N)cc1 + CNC
Broken: C-N in CC#Cc1ccc(N(C)C)cc1 397.3, N-H in N 448.6
Formed: C-N in CC#Cc1ccc(N)cc1 437.3, N-H in CNC 392.6
ΔH = 845.9 - 829.9 = 16.0 kJ/mol

C=CCSC=CSC + CCl -> CSC + C=CCSC=CCl
Broken: S-C in C=CCSC=CSC 358.6, C-Cl in CCl 349.7
Formed: S-C in CSC 304.5, C-Cl in C=CCSC=CCl 399.6
ΔH = 708.3 - 704.1 = 4.2 kJ/mol